**Computed torsional profiles of CC(=O)Nc1cnc[nH]1 (isolated molecules, the rest relaxed at each angle, atoms numbered as in the SMILES, hydrogens last, machine-learned potential, ±0.4 kJ/mol)**

| C1-C2-N4-C5 angle (degrees) | torsional energy (kJ/mol) |
| --- | --- |
| 0 | 17.7 |
| 15 | 19.0 |
| 30 | 22.2 |
| 45 | 29.1 |
| 60 | 35.8 |
| 75 | 46.4 |
| 90 | 58.2 |
| 105 | 49.6 |
| 120 | 33.5 |
| 135 | 19.0 |
| 150 | 8.2 |
| 165 | 1.9 |
| 180 | 0.0 |
| 195 | 1.9 |
| 210 | 8.2 |
| 225 | 19.0 |
| 240 | 33.5 |
| 255 | 49.6 |
| 270 | 58.2 |
| 285 | 46.4 |
| 300 | 35.8 |
| 315 | 29.1 |
| 330 | 22.2 |
| 345 | 19.0 |